# Reaction enthalpies from bond strengths (computed, isolated molecules, 298.15 K, bond dissociation enthalpies in kJ/mol, from a machine-learned potential, ±2 kJ/mol)

CC(=O)NC1C=CCC=C1 + O -> CC(=O)O + NC1C=CCC=C1: ΔH 23.2 kJ/mol
  broken: C-N in CC(=O)NC1C=CCC=C1 408.2, O-H in O 496.4
  formed: C-O in CC(=O)O 457.5, N-H in NC1C=CCC=C1 423.9

CC(=O)OC1C=CC(C(N)=O)C=C1 + [H][H] -> NC(=O)C1C=CCC=C1 + CC(=O)O: ΔH -61.4 kJ/mol
  broken: C-O in CC(=O)OC1C=CC(C(N)=O)C=C1 277.4, H-H in [H][H] 435.4
  formed: C-H in NC(=O)C1C=CCC=C1 316.9, O-H in CC(=O)O 457.3